## Computed bond lengths and angles of N[C@H]1CCCC[C@@H]1CO (isolated molecules, atoms numbered as in the SMILES, hydrogens last)

{"bond": "N1-C2", "length_angstrom": 1.471}
{"bond": "C2-C3", "length_angstrom": 1.527}
{"bond": "C3-C4", "length_angstrom": 1.523}
{"bond": "C4-C5", "length_angstrom": 1.523}
{"bond": "C5-C6", "length_angstrom": 1.523}
{"bond": "C6-C7", "length_angstrom": 1.529}
{"bond": "C7-C8", "length_angstrom": 1.525}
{"bond": "C8-O9", "length_angstrom": 1.411}
{"bond": "C7-C2", "length_angstrom": 1.530}
{"bond": "N1-H10", "length_angstrom": 1.015}
{"bond": "N1-H11", "length_angstrom": 1.013}
{"bond": "C2-H12", "length_angstrom": 1.096}
{"bond": "C3-H13", "length_angstrom": 1.096}
{"bond": "C3-H14", "length_angstrom": 1.093}
{"bond": "C4-H15", "length_angstrom": 1.091}
{"bond": "C4-H16", "length_angstrom": 1.094}
{"bond": "C5-H17", "length_angstrom": 1.094}
{"bond": "C5-H18", "length_angstrom": 1.091}
{"bond": "C6-H19", "length_angstrom": 1.092}
{"bond": "C6-H20", "length_angstrom": 1.096}
{"bond": "C7-H21", "length_angstrom": 1.098}
{"bond": "C8-H22", "length_angstrom": 1.099}
{"bond": "C8-H23", "length_angstrom": 1.091}
{"bond": "O9-H24", "length_angstrom": 0.968}

{"angle": "N1-C2-C3", "value_degrees": 112.8}
{"angle": "N1-C2-C7", "value_degrees": 110.2}
{"angle": "C3-C2-C7", "value_degrees": 111.3}
{"angle": "C2-C3-C4", "value_degrees": 112.1}
{"angle": "C3-C4-C5", "value_degrees": 110.4}
{"angle": "C4-C5-C6", "value_degrees": 110.7}
{"angle": "C5-C6-C7", "value_degrees": 112.7}
{"angle": "C6-C7-C8", "value_degrees": 109.6}
{"angle": "C6-C7-C2", "value_degrees": 110.2}
{"angle": "C8-C7-C2", "value_degrees": 112.3}
{"angle": "C7-C8-O9", "value_degrees": 114.1}